Bond strengths (computed, isolated molecules, 298.15 K, some bonds left out, machine-learned potential, ±2 kJ/mol)

CSCNS(=O)(=O)CC(N)=O:

bond	radicals formed	bond dissociation enthalpy (kJ/mol)
N-H	CSCNS(=O)(=O)CC([NH])=O + hydrogen atom, [H]	480.9
N-H	CSC[N]S(=O)(=O)CC(N)=O + hydrogen atom, [H]	436.3
C-N	CSCNS(=O)(=O)C[C]=O + amino radical, [NH2]	427.2
C-H	CSCNS(=O)(=O)[CH]C(N)=O + hydrogen atom, [H]	413.2
C-H	[CH2]SCNS(=O)(=O)CC(N)=O + hydrogen atom, [H]	398.9
C-H	CS[CH]NS(=O)(=O)CC(N)=O + hydrogen atom, [H]	383.8
C-C	[CH2]S(=O)(=O)NCSC + N[C]=O	373.6
C-N	[CH2]SC + [NH]S(=O)(=O)CC(N)=O	352.8
N-S	CSC[NH] + NC(=O)C[S](=O)=O	319.4
C-S	methyl radical, [CH3] + NC(=O)CS(=O)(=O)NC[S]	317.0
C-S	CSCN[S](=O)=O + [CH2]C(N)=O	298.9
C-S	C[S] + [CH2]NS(=O)(=O)CC(N)=O	290.6

CN(CCO)C(=O)CC(=O)O:

bond	radicals formed	bond dissociation enthalpy (kJ/mol)
O-H	CN(CCO)C(=O)CC([O])=O + hydrogen atom, [H]	470.9
C-O	CN(CCO)C(=O)C[C]=O + hydroxyl radical, [OH]	465.5
O-H	CN(CC[O])C(=O)CC(=O)O + hydrogen atom, [H]	441.8
C-O	[CH2]CN(C)C(=O)CC(=O)O + hydroxyl radical, [OH]	401.5
C-H	CN([CH]CO)C(=O)CC(=O)O + hydrogen atom, [H]	394.6
C-H	[CH2]N(CCO)C(=O)CC(=O)O + hydrogen atom, [H]	392.3
C-N	C[N]CCO + O=[C]CC(=O)O	391.1
C-H	CN(CCO)C(=O)[CH]C(=O)O + hydrogen atom, [H]	390.1
C-H	CN(C[CH]O)C(=O)CC(=O)O + hydrogen atom, [H]	388.6
C-N	C[N]C(=O)CC(=O)O + [CH2]CO	387.7
C-N	methyl radical, [CH3] + O=C(O)CC(=O)[N]CCO	375.5
C-C	[CH2]C(=O)N(C)CCO + O=[C]O	374.1
C-C	CN([C]=O)CCO + [CH2]C(=O)O	347.2
C-C	[CH2]N(C)C(=O)CC(=O)O + [CH2]O	337.5

CC(C)COCOCCl:

bond	radicals formed	bond dissociation enthalpy (kJ/mol)
C-H	[CH2]C(C)COCOCCl + hydrogen atom, [H]	429.1
C-H	CC(C)CO[CH]OCCl + hydrogen atom, [H]	412.6
C-H	C[C](C)COCOCCl + hydrogen atom, [H]	410.2
C-H	CC(C)COCO[CH]Cl + hydrogen atom, [H]	409.0
C-H	CC(C)[CH]OCOCCl + hydrogen atom, [H]	404.7
C-O	CC(C)C[O] + [CH2]OCCl	377.9
C-C	methyl radical, [CH3] + C[CH]COCOCCl	375.5
C-O	[CH2]OCC(C)C + [O]CCl	371.5
C-C	isopropyl radical, C[CH]C + [CH2]OCOCCl	363.8
C-O	[CH2]C(C)C + [O]COCCl	360.1
C-O	CC(C)COC[O] + [CH2]Cl	358.4
C-Cl	[CH2]OCOCC(C)C + chlorine atom, [Cl]	350.4

2-nitroaminopyridine, O=[N+]([O-])Nc1ccccn1:

bond	radicals formed	bond dissociation enthalpy (kJ/mol)
C-H	O=[N+]([O-])Nc1cc[c]cn1 + hydrogen atom, [H]	479.5
C-H	O=[N+]([O-])Nc1[c]cccn1 + hydrogen atom, [H]	477.5
C-H	O=[N+]([O-])Nc1c[c]ccn1 + hydrogen atom, [H]	472.2
C-H	O=[N+]([O-])Nc1ccc[c]n1 + hydrogen atom, [H]	455.0
C-N	[NH][N+](=O)[O-] + [c]1ccccn1	426.9
N-H	O=[N+]([O-])[N]c1ccccn1 + hydrogen atom, [H]	389.2
N-N	O=[N+][O-] + [NH]c1ccccn1	156.9

CN(C)CC(=O)OC(=O)CS(C)(=O)=O:

bond	radicals formed	bond dissociation enthalpy (kJ/mol)
C-H	[CH2]S(=O)(=O)CC(=O)OC(=O)CN(C)C + hydrogen atom, [H]	438.1
C-H	CN(C)CC(=O)OC(=O)[CH]S(C)(=O)=O + hydrogen atom, [H]	412.2
C-H	[CH2]N(C)CC(=O)OC(=O)CS(C)(=O)=O + hydrogen atom, [H]	398.9
C-O	CN(C)C[C]=O + CS(=O)(=O)CC([O])=O	389.7
C-C	CN(C)CC(=O)O[C]=O + [CH2]S(C)(=O)=O	387.0
C-C	[CH2]N(C)C + CS(=O)(=O)CC(=O)O[C]=O	356.9
C-N	methyl radical, [CH3] + C[N]CC(=O)OC(=O)CS(C)(=O)=O	338.6
C-H	CN(C)[CH]C(=O)OC(=O)CS(C)(=O)=O + hydrogen atom, [H]	329.0
C-N	C[N]C + [CH2]C(=O)OC(=O)CS(C)(=O)=O	322.9
C-S	CN(C)CC(=O)OC(=O)C[S](=O)=O + methyl radical, [CH3]	309.7
C-S	[CH2]C(=O)OC(=O)CN(C)C + C[S](=O)=O	284.0